Effects of one substituent, calculated (gas phase, 298.15 K, ±2 kJ/mol):

**Bond dissociation enthalpy**

substituent      molecule                                product                                bond dissociation enthalpy (kJ/mol)
dimethylamino    CN(C)c1ccc(C(C)(C)C)s1                  CN(C)c1c[c]c(C(C)(C)C)s1 + [H]         477
amino            CC(C)(C)c1ccc(N)s1                      CC(C)(C)c1[c]cc(N)s1 + [H]             478
tert-butyl       CC(C)(C)c1ccc(C(C)(C)C)s1               CC(C)(C)c1[c]cc(C(C)(C)C)s1 + [H]      479
aminomethyl      CC(C)(C)c1ccc(CN)s1                     CC(C)(C)c1[c]cc(CN)s1 + [H]            479
benzyl           CC(C)(C)c1ccc(Cc2ccccc2)s1              CC(C)(C)c1[c]cc(Cc2ccccc2)s1 + [H]     479
isopropyl        CC(C)c1ccc(C(C)(C)C)s1                  CC(C)c1c[c]c(C(C)(C)C)s1 + [H]         479
ethyl            CCc1ccc(C(C)(C)C)s1                     CCc1c[c]c(C(C)(C)C)s1 + [H]            479
mercapto         CC(C)(C)c1ccc(S)s1                      CC(C)(C)c1[c]cc(S)s1 + [H]             479
bromo            CC(C)(C)c1ccc(Br)s1                     CC(C)(C)c1[c]cc(Br)s1 + [H]            479
acetamido        CC(=O)Nc1ccc(C(C)(C)C)s1                CC(=O)Nc1c[c]c(C(C)(C)C)s1 + [H]       480
H                2-tert-butylthiophene, CC(C)(C)c1cccs1  CC(C)(C)c1[c]ccs1 + [H]                480
hydroxymethyl    CC(C)(C)c1ccc(CO)s1                     CC(C)(C)c1[c]cc(CO)s1 + [H]            480
vinyl            C=Cc1ccc(C(C)(C)C)s1                    C=Cc1c[c]c(C(C)(C)C)s1 + [H]           480
carbamoyl        CC(C)(C)c1ccc(C(N)=O)s1                 CC(C)(C)c1[c]cc(C(N)=O)s1 + [H]        480
ethynyl          C#Cc1ccc(C(C)(C)C)s1                    C#Cc1c[c]c(C(C)(C)C)s1 + [H]           481
methoxycarbonyl  COC(=O)c1ccc(C(C)(C)C)s1                COC(=O)c1c[c]c(C(C)(C)C)s1 + [H]       481
methylsulfonyl   CC(C)(C)c1ccc(S(C)(=O)=O)s1             CC(C)(C)c1[c]cc(S(C)(=O)=O)s1 + [H]    482
nitro            CC(C)(C)c1ccc([N+](=O)[O-])s1           CC(C)(C)c1[c]cc([N+](=O)[O-])s1 + [H]  482
trifluoromethyl  CC(C)(C)c1ccc(C(F)(F)F)s1               CC(C)(C)c1[c]cc(C(F)(F)F)s1 + [H]      483
cyano            CC(C)(C)c1ccc(C#N)s1                    CC(C)(C)c1[c]cc(C#N)s1 + [H]           483

substituent    molecule                          product                                    bond dissociation enthalpy (kJ/mol)
amino          NCC(=O)NCc1ccc(C(F)(F)F)cc1       N[CH]C(=O)NCc1ccc(C(F)(F)F)cc1 + [H]       347
hydroxy        O=C(CO)NCc1ccc(C(F)(F)F)cc1       O=C([CH]O)NCc1ccc(C(F)(F)F)cc1 + [H]       355
carbamoyl      NC(=O)CC(=O)NCc1ccc(C(F)(F)F)cc1  NC(=O)[CH]C(=O)NCc1ccc(C(F)(F)F)cc1 + [H]  391
ethyl          CCCC(=O)NCc1ccc(C(F)(F)F)cc1      CC[CH]C(=O)NCc1ccc(C(F)(F)F)cc1 + [H]      397
propargyl      C#CCCC(=O)NCc1ccc(C(F)(F)F)cc1    C#CC[CH]C(=O)NCc1ccc(C(F)(F)F)cc1 + [H]    403
methoxymethyl  COCCC(=O)NCc1ccc(C(F)(F)F)cc1     COC[CH]C(=O)NCc1ccc(C(F)(F)F)cc1 + [H]     411
H              CC(=O)NCc1ccc(C(F)(F)F)cc1        [CH2]C(=O)NCc1ccc(C(F)(F)F)cc1 + [H]       412

**Deprotonation enthalpy**

substituent      molecule                   product                        deprotonation enthalpy (kJ/mol)
nitro            NC(Br)C(=O)OC[N+](=O)[O-]  NC(Br)C(=O)O[CH-][N+](=O)[O-]  1454
formyl           NC(Br)C(=O)OCC=O           NC(Br)C(=O)O[CH-]C=O           1466
acetyl           CC(=O)COC(=O)C(N)Br        CC(=O)[CH-]OC(=O)C(N)Br        1482
carboxy          NC(Br)C(=O)OCC(=O)O        NC(Br)C(=O)O[CH-]C(=O)O        1492
cyano            N#CCOC(=O)C(N)Br           N#C[CH-]OC(=O)C(N)Br           1494
methylsulfonyl   CS(=O)(=O)COC(=O)C(N)Br    CS(=O)(=O)[CH-]OC(=O)C(N)Br    1497
methoxycarbonyl  COC(=O)COC(=O)C(N)Br       COC(=O)[CH-]OC(=O)C(N)Br       1505
carbamoyl        NC(=O)COC(=O)C(N)Br        NC(=O)[CH-]OC(=O)C(N)Br        1525